**Bonds broken and formed (calculated, isolated molecules, 298.15 K, bond dissociation enthalpies in kcal/mol, ±0.6 kcal/mol)**

NCc1cccc(C(=O)CO)c1 + hydrogen chloride, Cl -> NCc1cccc(Cl)c1 + O=CCO; broken C-C in NCc1cccc(C(=O)CO)c1 101.4, Cl-H in hydrogen chloride, Cl 103.0; formed C-Cl in NCc1cccc(Cl)c1 97.0, C-H in O=CCO 91.5; ΔH 204.4 - 188.5 = 15.9 kcal/mol

COC(=O)c1cccc(NCBr)c1 + water, O -> methyl hydroperoxide, COO + O=Cc1cccc(NCBr)c1; broken O-C in COC(=O)c1cccc(NCBr)c1 100.8, O-H in water, O 118.6; formed O-O in methyl hydroperoxide, COO 44.1, C-H in O=Cc1cccc(NCBr)c1 91.3; ΔH 219.4 - 135.4 = 84.0 kcal/mol